Bond dissociation enthalpy by substituent, calculated (gas phase, 298.15 K, ±2 kJ/mol)

{"substituent": "phenyl", "molecule": "COCC(C=O)Cc1ccccc1", "product": "COCC([C]=O)Cc1ccccc1 + [H]", "bond_dissociation_enthalpy_kj_per_mol": 372.9}
{"substituent": "methoxymethyl", "molecule": "COCCC(C=O)COC", "product": "COCCC([C]=O)COC + [H]", "bond_dissociation_enthalpy_kj_per_mol": 373.1}
{"substituent": "4-fluorophenyl", "molecule": "COCC(C=O)Cc1ccc(F)cc1", "product": "COCC([C]=O)Cc1ccc(F)cc1 + [H]", "bond_dissociation_enthalpy_kj_per_mol": 373.1}
{"substituent": "H", "molecule": "COCC(C)C=O", "product": "COCC(C)[C]=O + [H]", "bond_dissociation_enthalpy_kj_per_mol": 373.4}
{"substituent": "ethynyl", "molecule": "C#CCC(C=O)COC", "product": "C#CCC([C]=O)COC + [H]", "bond_dissociation_enthalpy_kj_per_mol": 375.1}
{"substituent": "carboxy", "molecule": "COCC(C=O)CC(=O)O", "product": "COCC([C]=O)CC(=O)O + [H]", "bond_dissociation_enthalpy_kj_per_mol": 376.9}